# Bond dissociation enthalpies, computed (gas phase, 298.15 K, machine-learned potential, ±0.03 eV)

## O=P(O)(O)Oc1cccc(-c2ccccc2)c1

bond: radicals formed | bond dissociation enthalpy (eV)
- O-P: O=[P](O)O + [O]c1cccc(-c2ccccc2)c1 | 3.984
- C-O: [O]P(=O)(O)O + [c]1cccc(-c2ccccc2)c1 | 4.634
- C-H: O=P(O)(O)Oc1cccc(-c2[c]cccc2)c1 + hydrogen atom, [H] | 4.875
- C-H: O=P(O)(O)Oc1cccc(-c2c[c]ccc2)c1 + hydrogen atom, [H] | 4.884
- C-H: O=P(O)(O)Oc1c[c]cc(-c2ccccc2)c1 + hydrogen atom, [H] | 4.897
- C-H: O=P(O)(O)Oc1cccc(-c2cc[c]cc2)c1 + hydrogen atom, [H] | 4.899
- C-H: O=P(O)(O)Oc1cc[c]c(-c2ccccc2)c1 + hydrogen atom, [H] | 4.909
- C-H: O=P(O)(O)Oc1[c]c(-c2ccccc2)ccc1 + hydrogen atom, [H] | 4.956
- O-H: [O]P(=O)(O)Oc1cccc(-c2ccccc2)c1 + hydrogen atom, [H] | 5.002
- C-H: O=P(O)(O)Oc1[c]ccc(-c2ccccc2)c1 + hydrogen atom, [H] | 5.005
- C-C: O=P(O)(O)Oc1c[c]ccc1 + phenyl radical, [c]1ccccc1 | 5.140
- O-P: O=[P](O)Oc1cccc(-c2ccccc2)c1 + hydroxyl radical, [OH] | 5.342

## O=P(O)(O)Oc1cccc(-c2cccs2)c1

- O-P: O=[P](O)O + [O]c1cccc(-c2cccs2)c1 | 3.982
- C-O: [O]P(=O)(O)O + [c]1cccc(-c2cccs2)c1 | 4.622
- C-H: O=P(O)(O)Oc1c[c]cc(-c2cccs2)c1 + hydrogen atom, [H] | 4.905
- C-H: O=P(O)(O)Oc1cc[c]c(-c2cccs2)c1 + hydrogen atom, [H] | 4.905
- C-H: O=P(O)(O)Oc1[c]c(-c2cccs2)ccc1 + hydrogen atom, [H] | 4.961
- C-H: O=P(O)(O)Oc1cccc(-c2[c]ccs2)c1 + hydrogen atom, [H] | 4.999
- C-H: O=P(O)(O)Oc1[c]ccc(-c2cccs2)c1 + hydrogen atom, [H] | 5.007
- O-H: [O]P(=O)(O)Oc1cccc(-c2cccs2)c1 + hydrogen atom, [H] | 5.007
- C-H: O=P(O)(O)Oc1cccc(-c2c[c]cs2)c1 + hydrogen atom, [H] | 5.009
- C-H: O=P(O)(O)Oc1cccc(-c2cc[c]s2)c1 + hydrogen atom, [H] | 5.106
- O-P: O=[P](O)Oc1cccc(-c2cccs2)c1 + hydroxyl radical, [OH] | 5.345
- C-C: O=P(O)(O)Oc1c[c]ccc1 + [c]1cccs1 | 5.364

## O=P(O)(O)Oc1cccc(C(F)(F)F)c1

- O-P: O=[P](O)O + [O]c1cccc(C(F)(F)F)c1 | 4.008
- C-O: [O]P(=O)(O)O + FC(F)(F)c1c[c]ccc1 | 4.615
- C-C: O=P(O)(O)Oc1c[c]ccc1 + F[C](F)F | 4.772
- C-H: O=P(O)(O)Oc1c[c]cc(C(F)(F)F)c1 + hydrogen atom, [H] | 4.924
- C-H: O=P(O)(O)Oc1cc[c]c(C(F)(F)F)c1 + hydrogen atom, [H] | 4.984
- C-H: O=P(O)(O)Oc1[c]ccc(C(F)(F)F)c1 + hydrogen atom, [H] | 5.015
- O-H: [O]P(=O)(O)Oc1cccc(C(F)(F)F)c1 + hydrogen atom, [H] | 5.031
- C-H: O=P(O)(O)Oc1[c]c(C(F)(F)F)ccc1 + hydrogen atom, [H] | 5.045
- C-F: O=P(O)(O)Oc1cccc([C](F)F)c1 + fluorine atom, [F] | 5.162
- O-P: O=[P](O)Oc1cccc(C(F)(F)F)c1 + hydroxyl radical, [OH] | 5.422

## O=P(O)(O)Oc1cccc(C2CCC2)c1

- C-H: O=P(O)(O)Oc1cccc([C]2CCC2)c1 + hydrogen atom, [H] | 3.729
- O-P: O=[P](O)O + [O]c1cccc(C2CCC2)c1 | 3.954
- C-H: O=P(O)(O)Oc1cccc(C2C[CH]C2)c1 + hydrogen atom, [H] | 4.346
- C-H: O=P(O)(O)Oc1cccc(C2[CH]CC2)c1 + hydrogen atom, [H] | 4.350
- C-C: O=P(O)(O)Oc1c[c]ccc1 + [CH]1CCC1 | 4.523
- C-O: [O]P(=O)(O)O + [c]1cccc(C2CCC2)c1 | 4.624
- C-H: O=P(O)(O)Oc1c[c]cc(C2CCC2)c1 + hydrogen atom, [H] | 4.890
- C-H: O=P(O)(O)Oc1cc[c]c(C2CCC2)c1 + hydrogen atom, [H] | 4.895
- C-H: O=P(O)(O)Oc1[c]c(C2CCC2)ccc1 + hydrogen atom, [H] | 4.967
- O-H: [O]P(=O)(O)Oc1cccc(C2CCC2)c1 + hydrogen atom, [H] | 4.988
- C-H: O=P(O)(O)Oc1[c]ccc(C2CCC2)c1 + hydrogen atom, [H] | 4.994
- O-P: O=[P](O)Oc1cccc(C2CCC2)c1 + hydroxyl radical, [OH] | 5.410

## O=P(O)(O)Oc1cccc(CF)c1

- C-H: O=P(O)(O)Oc1cccc([CH]F)c1 + hydrogen atom, [H] | 3.785
- O-P: O=[P](O)O + [O]c1cccc(CF)c1 | 3.985
- C-F: [CH2]c1cccc(OP(=O)(O)O)c1 + fluorine atom, [F] | 4.295
- C-C: O=P(O)(O)Oc1c[c]ccc1 + [CH2]F | 4.494
- C-O: [O]P(=O)(O)O + FCc1c[c]ccc1 | 4.627
- C-H: O=P(O)(O)Oc1c[c]cc(CF)c1 + hydrogen atom, [H] | 4.901
- C-H: O=P(O)(O)Oc1cc[c]c(CF)c1 + hydrogen atom, [H] | 4.928
- C-H: O=P(O)(O)Oc1[c]c(CF)ccc1 + hydrogen atom, [H] | 4.988
- C-H: O=P(O)(O)Oc1[c]ccc(CF)c1 + hydrogen atom, [H] | 5.007
- O-H: [O]P(=O)(O)Oc1cccc(CF)c1 + hydrogen atom, [H] | 5.018
- O-P: O=[P](O)Oc1cccc(CF)c1 + hydroxyl radical, [OH] | 5.417

## O=P(O)(O)Oc1cccc(Cc2ccccc2)c1

- C-H: O=P(O)(O)Oc1cccc([CH]c2ccccc2)c1 + hydrogen atom, [H] | 3.620
- C-C: [CH2]c1cccc(OP(=O)(O)O)c1 + phenyl radical, [c]1ccccc1 | 3.946
- O-P: O=[P](O)O + [O]c1cccc(Cc2ccccc2)c1 | 3.958
- C-C: O=P(O)(O)Oc1c[c]ccc1 + benzyl radical, [CH2]c1ccccc1 | 3.962
- C-O: [O]P(=O)(O)O + [c]1cccc(Cc2ccccc2)c1 | 4.637
- C-H: O=P(O)(O)Oc1[c]c(Cc2ccccc2)ccc1 + hydrogen atom, [H] | 4.841
- C-H: O=P(O)(O)Oc1cccc(Cc2c[c]ccc2)c1 + hydrogen atom, [H] | 4.881
- C-H: O=P(O)(O)Oc1cccc(Cc2[c]cccc2)c1 + hydrogen atom, [H] | 4.891
- C-H: O=P(O)(O)Oc1c[c]cc(Cc2ccccc2)c1 + hydrogen atom, [H] | 4.893
- C-H: O=P(O)(O)Oc1cccc(Cc2cc[c]cc2)c1 + hydrogen atom, [H] | 4.897
- C-H: O=P(O)(O)Oc1cc[c]c(Cc2ccccc2)c1 + hydrogen atom, [H] | 4.921
- C-H: O=P(O)(O)Oc1[c]ccc(Cc2ccccc2)c1 + hydrogen atom, [H] | 5.003
- O-H: [O]P(=O)(O)Oc1cccc(Cc2ccccc2)c1 + hydrogen atom, [H] | 5.014
- O-P: O=[P](O)Oc1cccc(Cc2ccccc2)c1 + hydroxyl radical, [OH] | 5.356

## O=P(O)(O)Oc1cccc(S)c1

- S-H: O=P(O)(O)Oc1cccc([S])c1 + hydrogen atom, [H] | 3.522
- C-S: O=P(O)(O)Oc1c[c]ccc1 + sulfanyl radical, [SH] | 3.812
- O-P: O=[P](O)O + [O]c1cccc(S)c1 | 3.969
- C-O: [O]P(=O)(O)O + Sc1c[c]ccc1 | 4.617
- C-H: O=P(O)(O)Oc1c[c]cc(S)c1 + hydrogen atom, [H] | 4.901
- C-H: O=P(O)(O)Oc1cc[c]c(S)c1 + hydrogen atom, [H] | 4.950
- C-H: O=P(O)(O)Oc1[c]c(S)ccc1 + hydrogen atom, [H] | 4.986
- O-H: [O]P(=O)(O)Oc1cccc(S)c1 + hydrogen atom, [H] | 5.009
- C-H: O=P(O)(O)Oc1[c]ccc(S)c1 + hydrogen atom, [H] | 5.022
- O-P: O=[P](O)Oc1cccc(S)c1 + hydroxyl radical, [OH] | 5.346

## O=[N+]([O-])c1cccc(OP(=O)(O)O)c1

- C-N: O=[N+][O-] + O=P(O)(O)Oc1c[c]ccc1 | 3.152
- O-P: [O]c1cccc([N+](=O)[O-])c1 + O=[P](O)O | 4.040
- C-O: O=[N+]([O-])c1c[c]ccc1 + [O]P(=O)(O)O | 4.606
- C-H: O=[N+]([O-])c1c[c]cc(OP(=O)(O)O)c1 + hydrogen atom, [H] | 4.932
- C-H: O=[N+]([O-])c1cc[c]c(OP(=O)(O)O)c1 + hydrogen atom, [H] | 5.008
- O-H: [O]P(=O)(O)Oc1cccc([N+](=O)[O-])c1 + hydrogen atom, [H] | 5.023
- C-H: O=[N+]([O-])c1[c]ccc(OP(=O)(O)O)c1 + hydrogen atom, [H] | 5.041
- C-H: O=[N+]([O-])c1[c]c(OP(=O)(O)O)ccc1 + hydrogen atom, [H] | 5.123
- O-P: O=[N+]([O-])c1cccc(O[P](=O)O)c1 + hydroxyl radical, [OH] | 5.357